Dissociation curves, calculated (isolated molecules, molecules kept rigid in the shapes that they have in contact, zero with the same shapes far apart, ±0.4 kJ/mol):

**CC(C)CCO and S, O···S**

distance (Å),interaction energy (kJ/mol)
3.05,-7.5
3.25,-15.0
3.45,-16.7
3.65,-15.8
3.85,-13.9
4.15,-10.7
4.45,-8.1
4.95,-5.0
5.45,-3.2
6.45,-1.4
7.45,-0.7
9.45,-0.3

**CCC(=O)Cl and FC(F)F, O···C**

distance (Å),interaction energy (kJ/mol)
2.71,-5.8
2.91,-14.7
3.11,-16.6
3.31,-15.6
3.51,-13.6
3.81,-10.4
4.11,-7.8
4.61,-4.9
5.11,-3.2
6.11,-1.6
7.11,-0.9
9.11,-0.4

**C=C[C@@H]1CC1=O and ClC(Cl)Cl, C···Cl**

distance (Å),interaction energy (kJ/mol)
3.24,-11.5
3.44,-21.4
3.64,-23.7
3.84,-22.5
4.04,-19.9
4.34,-15.5
4.64,-11.8
5.14,-7.4
5.64,-4.7
6.64,-2.1
7.64,-1.1
9.64,-0.4